Effects of one substituent, calculated (isolated molecules, 298.15 K, machine-learned potential, ±2 kJ/mol)

Bond dissociation enthalpy

| substituent | molecule | product | bond dissociation enthalpy (kJ/mol) |
| --- | --- | --- | --- |
| mercapto | N#CCC(O)S | N#CCC([O])S + [H] | 439.4 |
| H | N#CCCO | N#CCC[O] + [H] | 445.3 |
| benzyl | N#CCC(O)Cc1ccccc1 | N#CCC([O])Cc1ccccc1 + [H] | 450.4 |
| allyl | C=CCC(O)CC#N | C=CCC([O])CC#N + [H] | 451.3 |
| methoxy | COC(O)CC#N | COC([O])CC#N + [H] | 453.3 |
| propargyl | C#CCC(O)CC#N | C#CCC([O])CC#N + [H] | 456.0 |
| 2-oxopropyl | CC(=O)CC(O)CC#N | CC(=O)CC([O])CC#N + [H] | 456.2 |
| cyanomethyl | N#CCC(O)CC#N | N#CCC([O])CC#N + [H] | 457.3 |

| substituent | molecule | product | bond dissociation enthalpy (kJ/mol) |
| --- | --- | --- | --- |
| 2-furyl | COCCSCc1ccco1 | COCC[S] + [CH2]c1ccco1 | 245.2 |
| propynyl | CC#CCSCCOC | [CH2]C#CC + COCC[S] | 257.5 |
| acetoxy | COCCSCOC(C)=O | COCC[S] + [CH2]OC(C)=O | 302.3 |
| cyclobutyl | COCCSCC1CCC1 | COCC[S] + [CH2]C1CCC1 | 303.7 |
| methoxymethyl | COCCSCCOC | [CH2]COC + COCC[S] | 306.3 |
| H | COCCSC | COCC[S] + [CH3] | 306.6 |
| trifluoromethyl | COCCSCC(F)(F)F | COCC[S] + [CH2]C(F)(F)F | 315.5 |

Deprotonation enthalpy

| substituent | molecule | product | deprotonation enthalpy (kJ/mol) |
| --- | --- | --- | --- |
| carbamoyl | NC(=O)CC(N)CS | [NH-]C(CS)CC(N)=O | 1542.3 |
| hydroxymethyl | NC(CS)CCO | [NH-]C(CS)CCO | 1564.2 |
| acetamido | CC(=O)NCC(N)CS | CC(=O)NCC([NH-])CS | 1567.5 |
| hydroxy | NC(CO)CS | [NH-]C(CO)CS | 1576.0 |
| acetyl | CC(=O)CC(N)CS | CC(=O)CC([NH-])CS | 1585.0 |
| formyl | NC(CS)CC=O | [NH-]C(CS)CC=O | 1589.7 |
| tert-butyl | CC(C)(C)CC(N)CS | CC(C)(C)CC([NH-])CS | 1599.5 |